# Bonds broken and formed, calculated (isolated molecules, 298.15 K, bond dissociation enthalpies in kJ/mol, ±2 kJ/mol)

CC1C=C1c1ccc(N)cc1 + C → Cc1ccc(N)cc1 + CC1C=C1; broken C-C in CC1C=C1c1ccc(N)cc1 493.6, C-H in C 438.0; formed C-C in Cc1ccc(N)cc1 433.1, C-H in CC1C=C1 449.5; ΔH 931.6 - 882.6 = 49.0 kJ/mol

O=Cc1coc(-c2ccccc2)n1 + C → Cc1nc(C=O)co1 + c1ccccc1; broken C-C in O=Cc1coc(-c2ccccc2)n1 539.0, C-H in C 438.0; formed C-C in Cc1nc(C=O)co1 480.1, C-H in c1ccccc1 471.0; ΔH 977.0 - 951.1 = 25.9 kJ/mol

O=c1ccoc(-c2ccc(F)cc2)c1 + ClCl → Fc1ccc(Cl)cc1 + O=c1ccoc(Cl)c1; broken C-C in O=c1ccoc(-c2ccc(F)cc2)c1 503.4, Cl-Cl in ClCl 242.0; formed C-Cl in Fc1ccc(Cl)cc1 405.7, C-Cl in O=c1ccoc(Cl)c1 397.5; ΔH 745.4 - 803.2 = -57.8 kJ/mol